**Bond dissociation enthalpies (calculated, isolated molecules, 298.15 K, ±0.5 kcal/mol)**

Cc1cnc(Cl)nc1:

| bond | radicals formed | bond dissociation enthalpy (kcal/mol) |
| --- | --- | --- |
| C-H | [CH2]c1cnc(Cl)nc1 + [H] (hydrogen atom) | 90.5 |
| C-Cl | Cc1cn[c]nc1 + [Cl] (chlorine atom) | 93.7 |
| C-C | [CH3] (methyl radical) + Clc1nc[c]cn1 | 106.5 |
| C-H | Cc1[c]nc(Cl)nc1 + [H] (hydrogen atom) | 106.9 |

Cc1cnc(F)nc1:

| bond | radicals formed | bond dissociation enthalpy (kcal/mol) |
| --- | --- | --- |
| C-H | [CH2]c1cnc(F)nc1 + [H] (hydrogen atom) | 91.0 |
| C-C | [CH3] (methyl radical) + Fc1nc[c]cn1 | 106.9 |
| C-H | Cc1[c]nc(F)nc1 + [H] (hydrogen atom) | 107.5 |
| C-F | Cc1cn[c]nc1 + [F] (fluorine atom) | 129.5 |

Cc1cnc(O)nc1:

| bond | radicals formed | bond dissociation enthalpy (kcal/mol) |
| --- | --- | --- |
| C-H | [CH2]c1cnc(O)nc1 + [H] (hydrogen atom) | 90.5 |
| O-H | Cc1cnc([O])nc1 + [H] (hydrogen atom) | 101.1 |
| C-C | [CH3] (methyl radical) + Oc1nc[c]cn1 | 106.4 |
| C-H | Cc1[c]nc(O)nc1 + [H] (hydrogen atom) | 106.4 |
| C-O | Cc1cn[c]nc1 + [OH] (hydroxyl radical) | 117.7 |